Acidities, calculated (isolated molecules, 298.15 K, ±0.5 kcal/mol)

**O=C(CO)OO[N+](=O)[O-]**

| ion formed | atom | deprotonation enthalpy (kcal/mol) |
| --- | --- | --- |
| O=C(C[O-])OO[N+](=O)[O-] | O | 354.9 |

**CSC(CCC#N)N=O**

| ion formed | atom | deprotonation enthalpy (kcal/mol) |
| --- | --- | --- |
| CSC(C[CH-]C#N)N=O | C | 362.0 |

**C#Cc1ncc(O)cn1**

| ion formed | atom | deprotonation enthalpy (kcal/mol) |
| --- | --- | --- |
| C#Cc1ncc([O-])cn1 | O | 330.0 |
| [C-]#Cc1ncc(O)cn1 | C | 368.9 |

**N#CCPCN**

| ion formed | atom | deprotonation enthalpy (kcal/mol) |
| --- | --- | --- |
| N#C[CH-]PCN | C | 352.9 |
| N#CCPC[NH-] | N | 374.7 |

**N=CC[N+](=O)[O-]**

| ion formed | atom | deprotonation enthalpy (kcal/mol) |
| --- | --- | --- |
| N=C[CH-][N+](=O)[O-] | C | 334.0 |